## Conformers (computed, isolated molecules, atoms numbered as in the SMILES, hydrogens last, ±0.4 kJ/mol)

### CCc1cnccc1S(C)(=O)=O

conformer,shape,energy above the lowest (kJ/mol)
1,C1-C2-C3-C4 85°; C7-C8-S9-C10 102°,0.00
2,C1-C2-C3-C4 -100°; C7-C8-S9-C10 82°,6.02
3,C1-C2-C3-C4 -7°; C7-C8-S9-C10 102°,6.31
4,C1-C2-C3-C4 83°; C7-C8-S9-C10 -5°,9.11

### O=C(COc1ccccc1)/N=C/C1CCC1

conformer,shape,energy above the lowest (kJ/mol)
1,O1-C2-C3-O4 -155°; C2-C3-O4-C5 64°; C3-O4-C5-C6 10°; O1-C2-N11-C12 71°; N11-C12-C13-C14 -124°,0.00
2,O1-C2-C3-O4 -3°; C2-C3-O4-C5 77°; C3-O4-C5-C6 -2°; O1-C2-N11-C12 42°; N11-C12-C13-C14 126°,9.39
3,O1-C2-C3-O4 -1°; C2-C3-O4-C5 76°; C3-O4-C5-C6 -2°; O1-C2-N11-C12 44°; N11-C12-C13-C14 -3°,9.53
4,O1-C2-C3-O4 8°; C2-C3-O4-C5 179°; C3-O4-C5-C6 1°; O1-C2-N11-C12 -40°; N11-C12-C13-C14 -3°,11.42

### O=C(COc1ccccc1)/N=C\C1CCC1

conformer,shape,energy above the lowest (kJ/mol)
1,O1-C2-C3-O4 148°; C2-C3-O4-C5 178°; C3-O4-C5-C6 -177°; O1-C2-N11-C12 -92°; N11-C12-C13-C14 136°,0.00
2,O1-C2-C3-O4 -23°; C2-C3-O4-C5 -69°; C3-O4-C5-C6 -8°; O1-C2-N11-C12 62°; N11-C12-C13-C14 129°,1.11

### NCNC(=O)CBr

conformer,shape,energy above the lowest (kJ/mol)
1,H8-N1-C2-N3 -62°; N1-C2-N3-C4 69°; C2-N3-C4-O5 1°; N3-C4-C6-Br7 2°,0.00
2,H8-N1-C2-N3 75°; N1-C2-N3-C4 -74°; C2-N3-C4-O5 -6°; N3-C4-C6-Br7 -5°,6.51
3,H8-N1-C2-N3 61°; N1-C2-N3-C4 96°; C2-N3-C4-O5 -171°; N3-C4-C6-Br7 -77°,19.03

14
NCNC(=O)CBr conformer 1, 0.00 kJ/mol
N 0.211 -0.552 2.278
C 0.492 -1.192 1.020
N -0.128 -0.588 -0.157
C 0.282 0.616 -0.588
O 1.176 1.254 -0.054
C -0.382 1.233 -1.804
Br -1.828 0.220 -2.615
H 0.559 0.397 2.258
H -0.783 -0.518 2.456
H 1.568 -1.178 0.870
H 0.158 -2.226 1.055
H -0.898 -1.036 -0.624
H 0.370 1.373 -2.572
H -0.795 2.196 -1.523

14
NCNC(=O)CBr conformer 2, 6.51 kJ/mol
N -0.726 -2.071 0.273
C -1.299 -0.840 -0.245
N -0.260 0.108 -0.579
C 0.386 0.752 0.410
O 0.076 0.666 1.588
C 1.544 1.666 0.059
Br 2.084 1.710 -1.805
H -0.412 -1.916 1.223
H -1.432 -2.795 0.305
H -1.966 -0.338 0.457
H -1.849 -1.064 -1.155
H 0.165 0.084 -1.490
H 1.276 2.681 0.332
H 2.412 1.355 0.629

14
NCNC(=O)CBr conformer 3, 19.03 kJ/mol
N 0.495 -1.667 1.225
C 1.037 -0.705 0.299
N 0.248 -0.429 -0.895
C -0.633 0.582 -1.113
O -1.357 0.612 -2.091
C -0.658 1.727 -0.122
Br -1.579 1.216 1.513
H 0.389 -2.574 0.792
H -0.411 -1.369 1.560
H 1.190 0.232 0.827
H 2.012 -1.060 -0.027
H 0.173 -1.164 -1.582
H -1.235 2.532 -0.558
H 0.329 2.068 0.174

### NS(=O)(=O)c1ccc(OC(F)(F)F)cn1

conformer,shape,energy above the lowest (kJ/mol)
1,H16-N1-S2-O3 -177°; N1-S2-C5-C6 -138°; C7-C8-O9-C10 -7°; C8-O9-C10-F11 64°,0.00
2,H16-N1-S2-O3 121°; N1-S2-C5-C6 125°; C7-C8-O9-C10 3°; C8-O9-C10-F11 178°,4.47
3,H16-N1-S2-O3 -144°; N1-S2-C5-C6 124°; C7-C8-O9-C10 -176°; C8-O9-C10-F11 178°,5.93
4,H16-N1-S2-O3 4°; N1-S2-C5-C6 0°; C7-C8-O9-C10 -1°; C8-O9-C10-F11 -60°,14.83

### C=C(/C=C/Cc1ccccc1)CN

conformer,shape,energy above the lowest (kJ/mol)
1,C1-C2-C3-C4 -174°; C3-C4-C5-C6 118°; C4-C5-C6-C7 100°; C1-C2-C12-N13 -108°; C2-C12-N13-H27 60°,0.00
2,C1-C2-C3-C4 174°; C3-C4-C5-C6 -1°; C4-C5-C6-C7 89°; C1-C2-C12-N13 108°; C2-C12-N13-H27 -61°,0.42
3,C1-C2-C3-C4 175°; C3-C4-C5-C6 119°; C4-C5-C6-C7 -77°; C1-C2-C12-N13 107°; C2-C12-N13-H27 56°,1.04
4,C1-C2-C3-C4 -177°; C3-C4-C5-C6 121°; C4-C5-C6-C7 -75°; C1-C2-C12-N13 -4°; C2-C12-N13-H27 174°,1.66
5,C1-C2-C3-C4 177°; C3-C4-C5-C6 -1°; C4-C5-C6-C7 90°; C1-C2-C12-N13 5°; C2-C12-N13-H27 68°,1.69